Bond dissociation enthalpy by substituent, computed (gas phase, 298.15 K, ±0.5 kcal/mol):

substituent	molecule	product	bond dissociation enthalpy (kcal/mol)
dimethylamino	CN(C)c1ncccn1	CN(C)c1n[c]ccn1 + [H]	105.5
phenyl	c1ccc(-c2ncccn2)cc1	[c]1ccnc(-c2ccccc2)n1 + [H]	106.0
vinyl	C=Cc1ncccn1	C=Cc1n[c]ccn1 + [H]	106.0
amino	Nc1ncccn1	Nc1n[c]ccn1 + [H]	106.4
ethynyl	C#Cc1ncccn1	C#Cc1n[c]ccn1 + [H]	106.8
hydroxy	Oc1ncccn1	Oc1n[c]ccn1 + [H]	107.0
chloro	Clc1ncccn1	Clc1n[c]ccn1 + [H]	107.5
acetoxy	CC(=O)Oc1ncccn1	CC(=O)Oc1n[c]ccn1 + [H]	107.6
trifluoromethyl	FC(F)(F)c1ncccn1	FC(F)(F)c1n[c]ccn1 + [H]	107.8
methylsulfonyl	CS(=O)(=O)c1ncccn1	CS(=O)(=O)c1n[c]ccn1 + [H]	107.9
cyano	N#Cc1ncccn1	N#Cc1n[c]ccn1 + [H]	108.0
fluoro	Fc1ncccn1	Fc1n[c]ccn1 + [H]	108.0

substituent	molecule	product	bond dissociation enthalpy (kcal/mol)
silyl	NC(=O)CCC(=O)[SiH3]	[CH2]CC(N)=O + O=[C][SiH3]	77.0
mercapto	NC(=O)CCC(=O)S	[CH2]CC(N)=O + O=[C]S	82.6
H	NC(=O)CCC=O	[CH2]CC(N)=O + [CH]=O	85.2
methyl	CC(=O)CCC(N)=O	C[C]=O + [CH2]CC(N)=O	85.7
aminomethyl	NCC(=O)CCC(N)=O	NC[C]=O + [CH2]CC(N)=O	86.0
4-(trifluoromethyl)phenyl	NC(=O)CCC(=O)c1ccc(C(F)(F)F)cc1	[CH2]CC(N)=O + O=[C]c1ccc(C(F)(F)F)cc1	86.9
cyclopropyl	NC(=O)CCC(=O)C1CC1	[CH2]CC(N)=O + O=[C]C1CC1	87.0
dimethylamino	CN(C)C(=O)CCC(N)=O	CN(C)[C]=O + [CH2]CC(N)=O	88.2
acetamido	CC(=O)NC(=O)CCC(N)=O	CC(=O)N[C]=O + [CH2]CC(N)=O	89.7
amino	NC(=O)CCC(N)=O	N[C]=O + [CH2]CC(N)=O	90.0
carbamoyl	NC(=O)CCC(=O)C(N)=O	[CH2]CC(N)=O + NC(=O)[C]=O	90.5
hydroxy	NC(=O)CCC(=O)O	[CH2]CC(N)=O + O=[C]O	94.4